# Geometry (computed, gas phase, Å, at the energy minimum)

## CN(C)CCS, C4H11NS

17
C4H11NS
C 1.4039 0.2694 0.5965
C -0.6089 1.0279 -1.5158
H -1.7817 -0.2105 -0.2329
H 2.1729 -0.4176 0.9441
H 0.3462 -1.0281 -2.0789
H 1.7850 0.7779 -0.2864
H -1.4696 1.6292 -1.8034
H -1.0578 1.1918 0.5751
H 1.2271 1.0191 1.3838
H 0.5790 -1.9340 1.7244
H 0.2541 1.6898 -1.4811
C -0.8751 0.3911 -0.1625
C -0.2201 -1.2567 1.4286
H -0.4699 -0.6204 2.2918
N 0.2022 -0.4807 0.2767
S -0.3907 -0.2003 -2.8312
H -1.0966 -1.8482 1.1712

Rotational constants (GHz): 5.099, 1.498, 1.462

## COC(=O)CCC(=O)OC, C6H10O4

20
C6H10O4
H 4.4303 -0.6994 -0.1339
C -1.0522 -0.2533 1.1585
H -3.8716 1.5774 -1.6261
H 3.3309 0.3902 -1.0253
H -3.3885 -0.0749 -2.1020
C -3.0476 0.8784 -1.7066
C 3.6001 -0.0078 -0.0508
H 0.5583 -1.1461 2.2811
O 2.5151 -0.7722 0.4865
O 1.2713 1.0934 0.3993
O -2.5514 0.7144 -0.3737
C 0.2947 -0.9394 1.2433
H 3.8481 0.8148 0.6146
H -2.2682 1.2743 -2.3517
O -1.0045 -0.6784 -1.2114
C 1.3830 -0.0777 0.6597
H 0.2890 -1.8899 0.7144
H -1.8127 -0.8295 1.6868
C -1.5013 -0.1107 -0.2720
H -1.0227 0.7365 1.6091

Rotational constants (GHz): 3.057, 0.660, 0.623

## COC(=O)CCC(C)(C)C, C8H16O2

26
C8H16O2
H 2.6625 1.0425 -1.8752
H 0.1017 0.1746 -3.2432
C 0.5792 2.2855 -0.5600
H -0.3818 -0.9838 -1.1571
O -1.9831 -1.8174 0.9049
H 0.9475 -0.8172 0.9743
C -1.6146 -2.5201 3.3921
H -1.3822 0.3464 -0.6362
C -0.0438 -0.3753 0.8639
H -1.6276 -3.4756 2.8744
C 2.0130 0.3817 -1.2995
H 2.0383 -0.6044 -1.7663
O -0.7160 -1.6142 2.7445
H 0.9829 2.2145 0.4502
H -0.0473 0.5180 1.4901
H -1.2356 -2.6358 4.4010
H 2.4359 0.2961 -0.2983
H -0.9109 1.5240 -2.7230
H -2.6209 -2.1101 3.4042
C -0.3669 -0.0531 -0.5851
H -0.4343 2.6851 -0.4952
C 0.5886 0.9329 -1.2697
C -1.0303 -1.3398 1.4655
H 1.1900 3.0045 -1.1075
H 0.7520 1.8173 -3.2432
C 0.1039 1.1239 -2.7057

Rotational constants (GHz): 3.106, 0.545, 0.521

## COC(=O)CCC(F)(F)F, C5H7F3O2

17
C5H7F3O2
F -3.8429 0.6928 -0.1108
C -1.5787 0.0787 -0.1803
O 0.6290 -1.4540 -0.9061
C -0.1920 0.4643 0.3005
F -2.3953 2.2887 -0.1247
H 0.0805 1.4640 -0.0371
H -1.8513 -0.9140 0.1709
C 0.8481 -0.4984 -0.2064
O 2.0684 -0.1517 0.2228
H -1.6242 0.0662 -1.2669
C -2.6226 1.0404 0.3091
H 3.1629 -1.0249 -1.3104
F -2.6655 1.0955 1.6481
C 3.1238 -1.0120 -0.2248
H 4.0333 -0.5924 0.1880
H 2.9655 -2.0233 0.1393
H -0.1391 0.4802 1.3888

Rotational constants (GHz): 3.556, 0.532, 0.508

## COC(=O)CCCC(=O)O, C6H10O4

20
C6H10O4
H 3.6431 -0.7349 -0.0653
C 3.6702 0.3483 -0.1484
H 0.1173 0.8175 -1.7040
H 4.4547 0.6617 -0.8268
C 0.1194 1.1286 -0.6577
H -1.1032 0.9978 1.1026
H -1.9917 1.3239 -0.3677
C 1.3494 0.5531 -0.0053
C -2.7863 -1.1072 0.5585
H 0.2448 2.2124 -0.6674
O 2.4505 0.8344 -0.7201
H -0.7021 -1.3484 0.3638
O 1.3716 -0.0691 1.0266
O -3.5392 -0.3514 1.1144
H 3.8208 0.7767 0.8388
C -1.4834 -0.7384 -0.0897
C -1.1698 0.7412 0.0466
H -1.5438 -1.0387 -1.1385
O -3.0397 -2.4291 0.4470
H -3.8827 -2.5786 0.8927

Rotational constants (GHz): 3.599, 0.512, 0.484

## COC(=O)CCCC(C)=O, C7H12O3

22
C7H12O3
C -1.3393 -0.7292 1.2078
O -1.7871 1.3454 0.1886
H -0.9119 -1.0159 2.1673
H 0.9876 -2.5593 -0.6020
H -1.3423 -1.4493 -0.8289
C 0.6533 -1.6557 -0.0829
C 1.1308 -0.4961 -0.9387
H 1.1815 -1.6346 0.8721
C -0.8920 0.6752 0.9188
H 3.2194 -0.9233 -0.6832
O 0.4012 0.0368 -1.7475
H 2.6075 0.4604 0.2189
H -1.1636 -2.6987 0.3968
C -0.8560 -1.6924 0.1151
C 2.5542 -0.0619 -0.7372
H -1.0822 3.2628 0.5659
O 0.1740 1.1340 1.2586
H -2.1666 3.0386 -0.8362
C -1.3371 2.6243 -0.2756
H -0.4677 2.4936 -0.9146
H -2.4245 -0.7605 1.2732
H 2.8606 0.6057 -1.5363

Rotational constants (GHz): 1.760, 1.129, 0.900